Geometry and vibrations, calculated (gas phase, Å, at the energy minimum)

NCN[C@H](/C=C/c1ccc2cnnnc2c1)c1cn[nH]c1F, C14H14FN7

Harmonic vibrations (cm^-1): 16, 23, 36, 41, 50, 76, 94, 134, 149, 167, 170, 181, 242, 267, 281, 304, 326, 350, 387, 416, 454, 468, 472, 478, 532, 538, 544, 548, 626, 637, 656, 678, 688, 723, 731, 773, 799, 809, 819, 835, 856, 872, 879, 888, 920, 945, 960, 969, 980, 991, 997, 1003, 1011, 1070, 1112, 1121, 1160, 1162, 1176, 1187, 1189, 1237, 1242, 1255, 1276, 1286, 1303, 1310, 1314, 1338, 1352, 1373, 1375, 1400, 1422, 1436, 1444, 1462, 1494, 1516, 1532, 1557, 1580, 1624, 1647, 1664, 1668, 1703, 2979, 3023, 3052, 3158, 3162, 3162, 3178, 3195, 3205, 3240, 3515, 3526, 3610, 3684
Zero-point energy: 732.5 kJ/mol
Entropy at 298.15 K (vibrations below 60 cm^-1 counted as 60): 596.3 J/(mol K)
Rotational constants (GHz): 0.587, 0.114, 0.103

36
NCN[C@H](/C=C/c1ccc2cnnnc2c1)c1cn[nH]c1F C14H14FN7
N -3.593 2.147 -2.442
C -2.370 2.853 -2.108
N -1.725 2.154 -1.012
C -1.170 0.848 -1.380
C -0.729 0.168 -0.114
C 0.459 -0.408 0.093
C 0.863 -1.066 1.342
C 2.254 -1.200 1.610
C 2.714 -1.778 2.765
C 1.783 -2.262 3.707
C 2.098 -2.879 4.934
N 1.188 -3.320 5.765
N -0.138 -3.183 5.438
N -0.513 -2.631 4.340
C 0.413 -2.153 3.446
C -0.047 -1.558 2.257
C -0.108 0.916 -2.438
C 1.099 1.661 -2.466
N 1.784 1.500 -3.591
N 1.031 0.643 -4.316
C -0.086 0.292 -3.656
F -0.950 -0.537 -4.211
H -4.271 2.254 -1.699
H -3.997 2.508 -3.294
H -2.523 3.883 -1.773
H -1.754 2.882 -3.016
H -0.999 2.735 -0.612
H -2.009 0.280 -1.789
H -1.473 0.189 0.675
H 1.207 -0.379 -0.691
H 2.956 -0.824 0.879
H 3.774 -1.867 2.960
H 3.128 -3.015 5.242
H -1.113 -1.517 2.085
H 1.491 2.312 -1.702
H 1.326 0.350 -5.229

C=CCc1ncccc1Oc1ccccc1, C14H13NO

Harmonic vibrations (cm^-1): 30, 41, 64, 74, 91, 139, 206, 210, 294, 318, 338, 392, 417, 463, 467, 503, 537, 548, 591, 620, 642, 661, 702, 753, 769, 788, 828, 837, 857, 896, 908, 924, 939, 954, 961, 980, 994, 998, 1017, 1024, 1044, 1066, 1089, 1100, 1144, 1170, 1185, 1189, 1232, 1238, 1271, 1285, 1309, 1315, 1325, 1335, 1354, 1456, 1479, 1483, 1489, 1492, 1528, 1617, 1633, 1640, 1651, 1691, 3049, 3117, 3137, 3166, 3178, 3185, 3192, 3199, 3203, 3209, 3214, 3214, 3231
Zero-point energy: 615.4 kJ/mol
Entropy at 298.15 K (vibrations below 60 cm^-1 counted as 60): 486.7 J/(mol K)
Rotational constants (GHz): 0.950, 0.414, 0.345

29
C=CCc1ncccc1Oc1ccccc1 C14H13NO
C -0.589 -0.025 -2.708
C 0.015 1.053 -2.214
C 1.253 1.003 -1.365
C 1.017 1.602 -0.003
N 0.836 2.925 0.049
C 0.633 3.499 1.236
C 0.611 2.796 2.433
C 0.794 1.421 2.391
C 0.989 0.823 1.158
O 1.229 -0.534 1.102
C 0.206 -1.338 0.652
C 0.572 -2.617 0.245
C -0.403 -3.493 -0.209
C -1.738 -3.099 -0.259
C -2.088 -1.821 0.154
C -1.121 -0.930 0.614
H -0.213 -1.022 -2.509
H -1.480 0.059 -3.314
H -0.387 2.041 -2.405
H 1.604 -0.023 -1.274
H 2.040 1.593 -1.839
H 0.492 4.571 1.226
H 0.456 3.311 3.370
H 0.790 0.810 3.282
H 1.613 -2.903 0.289
H -0.119 -4.486 -0.528
H -2.495 -3.782 -0.617
H -3.120 -1.503 0.119
H -1.397 0.067 0.924